Geometry and vibrations, computed (isolated molecules, Å, at the energy minimum):

OC[C@@H]1[C@H]2OCN[C@@H]2O[C@@H]1B(O)O, C6H12BNO5

Vibrational wavenumbers, cm⁻¹: 47, 89, 119, 131, 148, 187, 208, 245, 260, 277, 331, 399, 429, 494, 536, 554, 589, 607, 641, 673, 683, 714, 781, 856, 912, 941, 951, 966, 1004, 1035, 1041, 1064, 1070, 1097, 1102, 1128, 1162, 1180, 1196, 1208, 1215, 1263, 1275, 1282, 1295, 1328, 1373, 1391, 1399, 1423, 1427, 1448, 1450, 1470, 1475, 1522, 1542, 2962, 3012, 3022, 3027, 3044, 3072, 3079, 3128, 3575, 3795, 3855, 3871
Zero-point energy: 128.8 kcal/mol
Entropy at 298.15 K (vibrations below 60 cm^-1 counted as 60): 451.4 J/(mol K)
Rotational constants (GHz): 1.458, 0.603, 0.498

25
C6H12BNO5
C 0.7543 0.0186 -1.1384
H 0.6528 0.0311 -2.2278
O 2.6913 1.6706 -1.2209
H -1.8680 -1.6914 2.3376
C -0.7600 -1.4648 -0.4105
H 0.4102 2.7968 -0.5978
H -0.3256 -0.2827 1.2631
H 1.4023 2.5860 1.3490
H -0.9415 2.6303 0.5428
C -2.2490 -1.7254 1.3157
C -0.9903 -0.2250 0.3924
H -1.1924 1.0553 -1.3144
O 3.0257 -0.3338 -0.0215
N -1.2899 -2.4783 0.4588
H -1.3035 -1.4197 -1.3649
H 2.5417 -1.1350 0.2068
C -0.0573 2.1354 0.1335
B 2.2167 0.4856 -0.7347
O -2.3284 -0.3807 0.8163
C -0.4629 0.8390 -0.5323
H 3.6070 1.8057 -0.9679
H -1.7724 -3.1938 -0.0623
H -3.2431 -2.1637 1.2994
O 0.6221 -1.3769 -0.6956
O 0.8602 1.8167 1.1736

OC[C@@H]1[C@H]2OCN[C@@H]2O[C@H]1B(O)O, C6H12BNO5

Vibrational wavenumbers, cm⁻¹: 53, 78, 100, 144, 169, 194, 206, 261, 274, 297, 338, 372, 412, 461, 529, 556, 638, 655, 666, 683, 704, 779, 815, 855, 903, 920, 943, 996, 1025, 1036, 1064, 1076, 1087, 1118, 1137, 1160, 1173, 1184, 1193, 1198, 1221, 1259, 1275, 1299, 1313, 1362, 1380, 1389, 1394, 1400, 1410, 1417, 1450, 1474, 1488, 1512, 1532, 2953, 2976, 3021, 3046, 3049, 3083, 3104, 3142, 3492, 3713, 3810, 3850
Zero-point energy: 129.0 kcal/mol
Entropy at 298.15 K (vibrations below 60 cm^-1 counted as 60): 451.1 J/(mol K)
Rotational constants (GHz): 1.229, 0.607, 0.435

25
C6H12BNO5
C 3.1417 -0.0525 -0.5638
H -3.0286 0.1446 1.2279
H 0.7207 0.8720 -1.4399
B -2.0582 -1.4017 0.6160
C -1.0393 1.9402 0.3309
H 3.8289 0.4055 -1.2697
H -0.4067 2.7361 0.7262
C 1.1307 -0.9573 -0.4674
O -0.0875 -1.4475 -0.9432
O -2.2882 1.9111 1.0291
O -3.0416 -0.8156 1.3355
H 2.1843 -0.8543 -2.1756
O 2.2275 0.9759 -0.0284
H -0.1000 0.3628 1.4397
N 2.3637 -1.1140 -1.2107
O -1.8898 -2.7433 0.6941
H 1.3283 -1.3260 0.5493
C -1.0898 -0.5494 -0.3192
H -1.2758 2.1798 -0.7058
C 0.9552 0.5279 -0.4210
H -2.1290 2.1566 1.9423
H 3.6827 -0.4502 0.2909
H -1.6528 -0.1131 -1.1506
H -1.1655 -3.0034 0.1163
C -0.3109 0.6159 0.3973

OC[C@@H]1[C@@H](/C=C\c2cn[nH]c2)CC[C@H]2CNCN[C@H]3NCCC[C@]231, C18H29N5O

Vibrational wavenumbers, cm⁻¹: 28, 46, 65, 77, 88, 119, 127, 138, 171, 196, 201, 229, 260, 275, 281, 292, 299, 318, 333, 366, 373, 391, 396, 420, 436, 464, 470, 492, 526, 534, 554, 555, 581, 599, 626, 644, 668, 690, 694, 721, 732, 743, 804, 822, 847, 864, 874, 882, 886, 887, 901, 916, 929, 947, 950, 957, 972, 980, 996, 1004, 1009, 1029, 1032, 1052, 1060, 1069, 1077, 1089, 1108, 1121, 1132, 1137, 1141, 1161, 1164, 1169, 1177, 1188, 1194, 1212, 1225, 1230, 1243, 1253, 1267, 1279, 1290, 1307, 1311, 1319, 1323, 1331, 1342, 1350, 1360, 1361, 1374, 1379, 1382, 1385, 1390, 1393, 1400, 1401, 1406, 1410, 1419, 1424, 1437, 1457, 1484, 1489, 1493, 1498, 1500, 1504, 1508, 1511, 1517, 1517, 1524, 1536, 1598, 1697, 2926, 2944, 2977, 2996, 3008, 3014, 3022, 3032, 3036, 3038, 3051, 3069, 3079, 3086, 3087, 3088, 3088, 3099, 3107, 3112, 3129, 3152, 3243, 3273, 3425, 3518, 3542, 3576, 3682
Zero-point energy: 297.6 kcal/mol
Entropy at 298.15 K (vibrations below 60 cm^-1 counted as 60): 604.2 J/(mol K)
Rotational constants (GHz): 0.340, 0.233, 0.223

53
C18H29N5O
C 1.6680 -0.9378 -3.2656
N 0.9188 0.1054 3.8198
C 0.0145 0.3107 -1.1018
N 1.6815 2.7672 0.3176
H -2.0807 1.4333 1.3724
H 0.3906 -2.9185 2.7329
C -2.2254 -1.4175 2.5936
H 1.8205 -0.1962 0.8023
C -0.3756 1.7860 -0.7883
H 1.8458 3.1725 -0.5928
H 1.9469 -0.0050 -3.7796
H 1.5023 -2.1460 -0.6898
H 1.8618 1.1687 -1.7529
H -0.9383 -2.6257 0.6107
H 2.1748 -1.7614 -3.7669
C -0.3504 -2.1140 -0.1476
C 1.5759 0.2785 -1.1688
H 2.2318 -1.4321 3.6187
C 0.2787 2.4124 0.4601
C -1.8913 1.9519 -0.7087
C 0.1653 -1.1154 -3.3091
C -2.0956 -0.3829 0.2273
C 2.6206 1.6921 0.5721
C -2.4629 1.0956 0.4062
N 2.2685 0.3616 0.0912
H -1.6009 -0.2295 -2.4655
N 2.0747 -0.9126 -1.8672
H -0.0207 2.3860 -1.6365
H -3.7495 -1.4385 1.2061
H -0.7423 -2.4465 -1.1147
C -2.7203 -1.1401 1.3802
H 3.5707 2.0021 0.1331
C -0.3844 0.1430 3.5576
H -0.0879 -0.3216 0.9447
H -0.2802 3.3230 0.6921
C 0.2452 -1.9074 3.0690
O 0.9823 -2.5348 0.0429
C -0.8682 -1.0925 3.0696
C -0.5782 -0.6071 0.0151
H -0.1852 -1.0849 -4.3423
H -2.1293 3.0035 -0.5347
H -2.8784 -1.9332 3.2889
H -0.0760 -2.1023 -2.9176
H -2.3551 1.6796 -1.6587
H -0.9365 1.0535 3.7223
H -0.4488 0.9096 -3.1094
H 3.0831 -0.8906 -1.7757
H -3.5494 1.1940 0.4517
H -2.6070 -0.7337 -0.6768
C -0.5347 -0.0093 -2.5190
N 1.2748 -1.1529 3.5093
H 2.7669 1.5924 1.6479
H 0.1894 1.7669 1.3348

OC[C@@H]1[C@@H](Cc2ccnnc2)CC[C@@H]2CCNCC[C@H]21, C16H25N3O

Vibrational wavenumbers, cm⁻¹: 23, 29, 46, 52, 68, 81, 106, 182, 189, 210, 224, 253, 265, 293, 297, 328, 346, 376, 380, 400, 410, 424, 437, 484, 498, 534, 550, 597, 616, 636, 679, 767, 771, 788, 820, 839, 851, 866, 872, 877, 915, 921, 951, 959, 967, 972, 992, 1006, 1023, 1030, 1046, 1053, 1066, 1072, 1088, 1103, 1106, 1126, 1134, 1154, 1155, 1165, 1177, 1189, 1202, 1207, 1220, 1235, 1251, 1263, 1275, 1280, 1287, 1298, 1313, 1314, 1326, 1332, 1340, 1346, 1357, 1375, 1382, 1392, 1396, 1397, 1399, 1403, 1408, 1412, 1437, 1449, 1482, 1482, 1485, 1487, 1488, 1495, 1499, 1504, 1512, 1537, 1599, 1637, 2928, 2954, 2979, 3000, 3002, 3010, 3014, 3019, 3022, 3028, 3030, 3048, 3060, 3061, 3066, 3069, 3074, 3076, 3077, 3094, 3168, 3179, 3196, 3548, 3859
Zero-point energy: 251.5 kcal/mol
Entropy at 298.15 K (vibrations below 60 cm^-1 counted as 60): 575.3 J/(mol K)
Rotational constants (GHz): 0.782, 0.161, 0.148

45
C16H25N3O
H 0.3143 -2.8794 3.7023
H -0.5042 -2.6635 1.3790
C -1.2931 -1.6056 3.0511
C -1.1429 -1.7971 1.5723
C -0.7149 -1.9123 5.3325
C -0.5477 -0.5632 0.8779
O -2.7435 0.0770 -0.7045
H 0.5693 2.9253 -2.8634
N -2.4675 -0.5114 4.8587
H -0.5155 1.1614 -1.5981
H -1.1993 0.2886 1.0916
H -3.5774 0.0423 -1.1746
H -2.9693 -0.2501 2.9019
C 0.8386 -0.2337 1.4083
H 1.2522 0.1185 -4.7947
H -0.1370 -0.9132 -3.1522
C 0.9611 0.7099 -3.9254
H 2.2700 1.3756 1.2055
H 2.9327 2.4802 -1.0227
H -2.2988 -1.9392 -0.9041
C 1.4559 0.9617 -0.7332
H 1.5245 -0.8680 -2.6033
C 1.8708 2.3528 -1.2431
H 2.3753 2.0388 -4.4811
C 1.3128 1.0616 0.7830
H 2.2835 0.2719 -0.9303
C 0.2205 0.3645 -1.4373
C -2.2822 -0.7590 3.5673
H 0.5911 1.8480 1.0268
H 0.0435 1.2582 -4.1938
N 2.0500 1.6258 -3.6192
C -1.9060 -0.9638 -1.2018
H -0.1093 -2.3500 6.1143
C -0.4995 -0.7587 -0.6436
H 0.8151 -0.1415 2.4953
H 0.0552 -1.6895 -0.8260
H 1.3396 3.1073 -0.6546
H -2.1266 -2.0141 1.1553
H 2.1920 3.5901 -2.9448
H -1.8877 -0.9385 -2.2925
H 1.5303 -1.0501 1.1687
C -0.4814 -2.2051 3.9901
N -1.6708 -1.0934 5.7587
C 0.6452 -0.2443 -2.7873
C 1.6310 2.6851 -2.7091

OC[C@@H]1[C@@H](Cc2ccnnc2)CC[C@H]2CCNCC[C@H]21, C16H25N3O

Vibrational wavenumbers, cm⁻¹: 24, 35, 49, 71, 78, 88, 125, 165, 194, 210, 240, 249, 258, 288, 306, 326, 345, 361, 379, 384, 395, 409, 450, 463, 524, 540, 587, 612, 653, 672, 683, 709, 747, 772, 816, 835, 842, 852, 861, 878, 900, 915, 931, 951, 953, 959, 989, 996, 998, 1014, 1036, 1049, 1070, 1077, 1084, 1086, 1100, 1112, 1120, 1126, 1137, 1160, 1170, 1181, 1197, 1211, 1225, 1241, 1252, 1262, 1272, 1284, 1295, 1298, 1311, 1320, 1332, 1344, 1350, 1355, 1375, 1378, 1379, 1386, 1389, 1396, 1404, 1407, 1409, 1417, 1420, 1427, 1483, 1486, 1489, 1492, 1493, 1502, 1503, 1510, 1517, 1532, 1596, 1633, 2963, 2998, 3000, 3010, 3011, 3016, 3022, 3023, 3024, 3031, 3036, 3051, 3055, 3058, 3069, 3075, 3077, 3081, 3096, 3116, 3170, 3177, 3196, 3549, 3841
Zero-point energy: 251.5 kcal/mol
Entropy at 298.15 K (vibrations below 60 cm^-1 counted as 60): 571.4 J/(mol K)
Rotational constants (GHz): 0.706, 0.181, 0.162

45
C16H25N3O
H -2.9059 -1.6089 -2.5476
H -3.3080 -1.5817 -5.0211
H -2.8213 0.1199 -0.5282
C -2.7353 -0.7121 -3.1292
H 0.9485 1.9182 2.6677
N 1.6435 1.3516 3.1311
H -2.5089 -0.2390 1.4398
C 1.7998 -0.3320 -1.1264
H 1.5147 -0.2056 4.5087
H 0.7863 -1.9223 0.7010
C -1.9824 0.5475 -1.0762
C 1.0606 0.0870 3.5578
C -1.6050 -0.8296 1.5688
H 0.3221 0.3373 -2.5356
H 0.5907 1.4596 -1.2222
N -2.7727 0.3672 -5.2777
H 1.7147 -1.3695 -1.4626
N -2.3505 1.5007 -4.7193
H -1.8975 1.5978 -0.7834
H 0.5409 -1.9021 3.0253
H -1.7812 2.4947 -3.0346
C -0.6873 -0.1900 -0.7059
H 2.9322 -0.9933 0.5630
H 1.8195 1.8341 0.5127
C 0.8884 -0.9134 1.1254
O -1.9329 -2.1316 1.0995
C 2.0918 -0.3156 0.3742
H 2.2000 -1.5185 2.6886
C 2.5514 1.0771 0.8102
C -2.9599 -0.6991 -4.5023
H -1.2278 -2.7299 1.3538
H -0.8044 -1.2351 -1.0125
C -2.2911 0.4563 -2.5406
H 3.4764 0.4818 2.6818
H -1.3962 -0.8543 2.6393
H 3.3897 2.2077 2.4178
H 2.6326 0.1120 -1.6756
C -2.1222 1.5372 -3.4093
C -0.4368 -0.1946 0.8128
H 0.0107 0.2841 3.7766
H -0.3708 0.8466 1.1544
H 3.4615 1.3062 0.2473
C 1.1859 -1.1178 2.6166
C 0.5036 0.3948 -1.4612
C 2.8330 1.2764 2.2973

OC[C@@H]1[C@H](Cc2ccnnc2)CC[C@@H]2CCNCC[C@@H]21, C16H25N3O

Vibrational wavenumbers, cm⁻¹: 20, 36, 54, 83, 89, 96, 105, 162, 193, 215, 232, 257, 269, 274, 286, 309, 315, 335, 375, 380, 392, 412, 472, 497, 515, 527, 565, 605, 622, 678, 694, 717, 762, 768, 801, 834, 842, 848, 862, 884, 905, 936, 950, 957, 968, 993, 995, 1002, 1011, 1020, 1036, 1050, 1057, 1065, 1071, 1082, 1107, 1115, 1124, 1138, 1153, 1154, 1168, 1175, 1202, 1223, 1230, 1236, 1254, 1258, 1267, 1279, 1289, 1298, 1310, 1314, 1324, 1335, 1340, 1350, 1359, 1374, 1378, 1389, 1394, 1399, 1401, 1410, 1418, 1420, 1424, 1457, 1479, 1482, 1487, 1487, 1496, 1504, 1510, 1514, 1529, 1534, 1596, 1633, 2978, 2982, 2990, 3000, 3007, 3011, 3023, 3029, 3031, 3040, 3050, 3054, 3060, 3061, 3066, 3072, 3076, 3080, 3087, 3107, 3167, 3178, 3196, 3553, 3855
Zero-point energy: 251.5 kcal/mol
Entropy at 298.15 K (vibrations below 60 cm^-1 counted as 60): 571.8 J/(mol K)
Rotational constants (GHz): 0.567, 0.198, 0.171

45
C16H25N3O
C -2.1251 -0.0785 0.3242
H -1.7402 1.8035 1.2448
N 4.3823 -3.6346 -0.7421
H 1.8691 -2.1954 -2.2084
H 3.7892 -1.1647 1.4779
H 1.4374 2.1341 1.1502
H 2.2627 0.5515 0.0669
C 0.8834 1.7042 1.9881
C -3.3561 0.3053 -0.5057
H 2.3164 1.8895 3.2988
N -2.8212 2.1403 -2.1069
H -2.5009 2.3085 -3.0489
C -1.8890 2.7500 -1.1637
C 3.6601 -1.7653 0.5868
H -2.4526 3.1383 -0.3100
H -0.7320 -2.1019 1.5945
C -1.1761 1.0887 0.6319
C -0.0352 0.5832 1.5376
H 5.2850 -3.1223 1.0110
O 1.7937 1.1689 2.9447
H -2.0665 -2.0764 -0.4783
H -0.5291 0.2324 2.4520
C 2.6677 -1.4843 -0.3330
H 0.2800 2.5022 2.4324
C 4.4895 -2.8518 0.3305
H 1.3446 -0.9909 1.8465
H -0.3805 1.2207 -1.4058
H -3.9934 0.5037 -2.5400
C -0.7520 1.8764 -0.6161
N 3.4308 -3.3721 -1.6355
C 1.6968 -0.3568 -0.1453
C 2.6132 -2.3412 -1.4344
H -3.9114 1.1043 -0.0073
H 0.2539 -2.6058 0.2361
H 1.1574 -0.1885 -1.0771
H -2.5072 -0.4194 1.2945
H -0.9274 -0.9921 -1.2372
H -4.0152 -0.5657 -0.5199
C -1.3652 -1.2639 -0.2738
H -1.4680 3.6205 -1.6668
H 0.0741 2.5408 -0.3573
C -0.2696 -1.7502 0.6680
H -2.3024 0.0842 -2.3663
C -3.0991 0.7144 -1.9527
C 0.7282 -0.6436 1.0149